Vibrations, computed (isolated molecules, harmonic)

OB(O)CO/C=C/C1CCC1, C7H13BO3

Vibrational wavenumbers, cm⁻¹: 38, 51, 70, 95, 134, 139, 194, 263, 293, 385, 411, 417, 478, 494, 569, 592, 655, 680, 783, 805, 827, 833, 913, 924, 938, 949, 962, 983, 997, 1030, 1040, 1065, 1103, 1192, 1202, 1209, 1241, 1246, 1255, 1256, 1270, 1282, 1299, 1302, 1349, 1402, 1425, 1470, 1482, 1487, 1491, 1517, 1704, 3010, 3047, 3051, 3054, 3058, 3068, 3114, 3117, 3133, 3175, 3191, 3823, 3859
Zero-point energy: 531.7 kJ/mol
Entropy at 298.15 K (vibrations below 60 cm^-1 counted as 60): 452.1 J/(mol K)
Rotational constants (GHz): 3.539, 0.340, 0.327

OB(O)CO/C=C/[C@H]1CO1, C5H9BO4

Vibrational wavenumbers, cm⁻¹: 40, 64, 83, 109, 150, 173, 258, 307, 378, 422, 458, 484, 501, 591, 625, 648, 811, 819, 837, 877, 924, 962, 963, 990, 1030, 1061, 1096, 1152, 1165, 1201, 1220, 1244, 1278, 1287, 1301, 1361, 1424, 1449, 1472, 1487, 1531, 1712, 3016, 3058, 3106, 3132, 3191, 3200, 3207, 3831, 3863
Zero-point energy: 392.1 kJ/mol
Entropy at 298.15 K (vibrations below 60 cm^-1 counted as 60): 428.3 J/(mol K)
Rotational constants (GHz): 4.268, 0.435, 0.407